## Conformers (computed, gas phase, atoms numbered as in the SMILES, hydrogens last, ±0.004 eV)

### COC(=O)c1ccc(OC)nc1

conformer	shape	ΔE (eV)
1	C1-O2-C3-O4 0°; O2-C3-C5-C6 179°; C7-C8-O9-C10 180°	0.000
2	C1-O2-C3-O4 0°; O2-C3-C5-C6 1°; C7-C8-O9-C10 180°	0.011

### CS[C@]1(C)C[C@H](S(N)(=O)=O)C[C@H]1C(=O)Oc1nnc(CCO)o1

conformer	shape	ΔE (eV)
1	C1-S2-C3-C4 -172°; C5-C6-S7-N8 -63°; C6-S7-N8-H33 -117°; C11-C12-C13-O14 30°; C12-C13-O15-C16 -176°; hydrogen bond O22-H···N18 2.18 Å	0.000
2	C1-S2-C3-C4 69°; C5-C6-S7-N8 59°; C6-S7-N8-H33 -120°; C11-C12-C13-O14 25°; C12-C13-O15-C16 -174°; hydrogen bond O22-H···N18 2.20 Å	0.049
3	C1-S2-C3-C4 -58°; C5-C6-S7-N8 -64°; C6-S7-N8-H33 -120°; C11-C12-C13-O14 97°; C12-C13-O15-C16 178°; hydrogen bond O22-H···N18 2.21 Å	0.065
4	C1-S2-C3-C4 78°; C5-C6-S7-N8 68°; C6-S7-N8-H33 -129°; C11-C12-C13-O14 34°; C12-C13-O15-C16 -175°	0.108
5	C1-S2-C3-C4 70°; C5-C6-S7-N8 58°; C6-S7-N8-H33 116°; C11-C12-C13-O14 20°; C12-C13-O15-C16 -173°	0.173

### CS[C@]1(C)C[C@@H](S(N)(=O)=O)C[C@H]1C(=O)Oc1nnc(CCO)o1

conformer	shape	ΔE (eV)
1	C1-S2-C3-C4 -55°; C5-C6-S7-N8 -62°; C6-S7-N8-H33 -114°; C11-C12-C13-O14 -134°; C12-C13-O15-C16 172°; hydrogen bond O22-H···N18 2.18 Å	0.000
2	C1-S2-C3-C4 -62°; C5-C6-S7-N8 -65°; C6-S7-N8-H33 -115°; C11-C12-C13-O14 -145°; C12-C13-O15-C16 173°; hydrogen bond O22-H···N18 2.20 Å	0.040
3	C1-S2-C3-C4 -61°; C5-C6-S7-N8 180°; C6-S7-N8-H33 -121°; C11-C12-C13-O14 -146°; C12-C13-O15-C16 172°; hydrogen bond O22-H···N18 2.20 Å	0.048
4	C1-S2-C3-C4 66°; C5-C6-S7-N8 -63°; C6-S7-N8-H33 -113°; C11-C12-C13-O14 25°; C12-C13-O15-C16 -176°; hydrogen bond O22-H···N18 2.17 Å	0.077
5	C1-S2-C3-C4 67°; C5-C6-S7-N8 -62°; C6-S7-N8-H33 -116°; C11-C12-C13-O14 -134°; C12-C13-O15-C16 174°	0.130

### CS[C@]1(C)C[C@@H](S(N)(=O)=O)C[C@@H]1C(=O)Oc1nnc(CCO)o1

conformer	shape	ΔE (eV)
1	C1-S2-C3-C4 -49°; C5-C6-S7-N8 -59°; C6-S7-N8-H33 -113°; C11-C12-C13-O14 -14°; C12-C13-O15-C16 176°; hydrogen bond O22-H···N18 2.18 Å	0.000
2	C1-S2-C3-C4 53°; C5-C6-S7-N8 -178°; C6-S7-N8-H33 113°; C11-C12-C13-O14 -12°; C12-C13-O15-C16 178°; hydrogen bond O22-H···N18 2.19 Å	0.039
3	C1-S2-C3-C4 51°; C5-C6-S7-N8 -177°; C6-S7-N8-H33 112°; C11-C12-C13-O14 -10°; C12-C13-O15-C16 175°; hydrogen bond O22-H···N18 2.20 Å	0.043
4	C1-S2-C3-C4 53°; C5-C6-S7-N8 -59°; C6-S7-N8-H33 -112°; C11-C12-C13-O14 -12°; C12-C13-O15-C16 175°; hydrogen bond O22-H···N18 2.19 Å	0.050
5	C1-S2-C3-C4 53°; C5-C6-S7-N8 -59°; C6-S7-N8-H33 -113°; C11-C12-C13-O14 -8°; C12-C13-O15-C16 179°; hydrogen bond O22-H···N18 2.18 Å	0.057

### C1CC[C@H]2NC[C@H]3CCNC[C@H]3[C@@H]2C1

conformer	shape	ΔE (eV)
1	N5 on C4 equatorial; C12 on C13 equatorial; C3 on C4 equatorial; C8 on C7 axial; C11 on C12 equatorial; C14 on C13 equatorial; C6 on C7 equatorial; C13 on C12 axial	0.000
2	differs in other angles	0.227
3	differs in other angles	0.271

### C1CC[C@H]2NC[C@H]3CCNC[C@@H]3[C@H]2C1

conformer	shape	ΔE (eV)
1	differs in other angles	0.000
2	differs in other angles	0.282
3	differs in other angles	0.283
4	differs in other angles	0.296